# Bonds broken and formed, calculated (isolated molecules, 298.15 K, bond dissociation enthalpies in kJ/mol, ±2 kJ/mol)

OCc1cnc(F)nc1 + [H][H] -> Fc1ncccn1 + CO; broken C-C in OCc1cnc(F)nc1 426, H-H in [H][H] 435; formed C-H in Fc1ncccn1 486, C-H in CO 402; ΔH 861 - 888 = -27 kJ/mol

CC(=O)NCC(=O)c1cccc(N(C)C)c1 + ClCl -> Cl + CN(C)c1cccc(C(=O)CNC(=O)CCl)c1; broken H-C in CC(=O)NCC(=O)c1cccc(N(C)C)c1 412, Cl-Cl in ClCl 242; formed H-Cl in Cl 431, C-Cl in CN(C)c1cccc(C(=O)CNC(=O)CCl)c1 334; ΔH 654 - 765 = -111 kJ/mol

CCC(C)B(O)O + ClCl -> CCC(CCl)B(O)O + Cl; broken C-H in CCC(C)B(O)O 417, Cl-Cl in ClCl 242; formed C-Cl in CCC(CCl)B(O)O 352, H-Cl in Cl 431; ΔH 659 - 783 = -124 kJ/mol

CCc1ncc(C(=O)OC)cn1 + ClCl -> COC(=O)c1cnc(C(C)Cl)nc1 + Cl; broken C-H in CCc1ncc(C(=O)OC)cn1 367, Cl-Cl in ClCl 242; formed C-Cl in COC(=O)c1cnc(C(C)Cl)nc1 296, H-Cl in Cl 431; ΔH 609 - 727 = -118 kJ/mol